**Geometry, computed (isolated molecules, Å, at the energy minimum)**

23
C5H10N5O2P
P 1.7408 -0.8504 -0.5168
H -5.1119 0.3502 -1.0269
N -0.4515 -1.2093 -2.0318
C 1.4940 1.5618 0.9920
O 3.2769 1.0422 2.2079
N 2.0039 1.6438 2.1602
H 2.5334 -1.5129 1.6347
O -3.1599 0.2247 -0.5602
H 1.1824 -2.5294 1.1014
C -4.2249 -0.0948 -1.4614
N 0.0314 -0.6817 -0.9164
C 2.1308 0.9302 -0.1978
C -1.9749 -0.2447 -0.9209
H 0.5011 1.9806 0.9144
H -4.0296 0.3232 -2.4460
H 1.8491 1.4607 -1.1080
N -0.8988 -0.0587 -0.1755
H 0.8701 -0.9075 1.7751
H 3.2160 0.9708 -0.1055
C 1.5478 -1.5063 1.1705
H 3.5473 1.2229 3.1105
H -4.3397 -1.1729 -1.5460
N -1.7338 -0.9423 -2.0536
SMILES: COc1nnn([P@](C)C/C=N\O)n1

15
C2H8N2O2Si
H -0.9059 0.7569 -3.3177
N 1.6319 1.0644 1.3948
C 0.9531 -0.0956 1.8438
H -2.1697 -0.0422 -2.4408
H 1.1897 1.9032 1.7406
Si -0.9060 -0.9291 0.0605
O -0.4314 -0.1908 1.4222
H -2.3764 -1.0331 0.0805
C -0.3505 0.0691 -1.4742
N -1.2132 0.2501 -2.5042
H 1.4832 -0.9799 1.4877
H -0.2812 -2.2585 -0.0901
H 1.6554 1.0967 0.3826
O 0.8003 0.4970 -1.5151
H 0.9207 -0.1082 2.9294
SMILES: NCO[SiH2]C(N)=O

21
C10H9NO
H 3.1250 0.9766 -1.3968
H -1.5081 0.5140 -0.2888
O 0.1200 2.2379 -1.1654
C -2.5454 -2.3208 2.4964
H 0.2595 4.1718 -1.8819
C 2.2411 1.5895 -1.4128
H 0.6584 -2.1835 1.3375
H 1.2527 -0.8057 -0.3261
C -0.3718 -2.4675 1.1903
C -1.3927 -1.6544 1.9547
H 2.8951 3.5704 -2.2660
N -3.4784 -2.8677 2.9093
C 2.1221 2.9393 -1.8666
H -2.0840 -2.0011 -0.0934
C -1.2663 -1.5368 0.4426
C 0.9990 1.2093 -0.9986
C -0.7727 -0.2653 -0.1288
C 0.5056 -0.0324 -0.4539
C 0.8212 3.2762 -1.6926
H -0.5550 -3.5267 1.1034
H -1.0251 -0.8233 2.5376
SMILES: N#C[C@H]1C[C@@H]1/C=C/c1ccco1

32
C13H18O
H 0.3809 -2.1153 2.4952
H 1.2794 -1.3697 4.6696
H -0.4717 -0.8626 -3.5826
O -0.4838 0.3619 -0.4600
H 0.1597 -2.5401 -1.9029
H 2.0612 0.9628 4.9524
H 2.0543 -0.4269 -0.7657
C 0.8037 -1.6639 -2.0234
H 0.6591 0.3047 -2.8956
C 1.2354 -0.6778 3.8402
H -1.7706 -0.8635 -1.4874
H -3.5109 2.4342 -1.7141
C 1.0944 1.0968 1.7035
H -3.6717 0.7778 -1.1342
C -1.0697 -0.0387 -1.6940
C -2.9629 1.5906 -1.2973
C -1.8428 1.1493 -2.2272
C 1.5959 1.5184 2.9300
H 1.9260 2.5406 3.0517
H -0.5458 -1.5208 0.3614
H 1.0238 1.7842 0.8729
C 0.7301 -1.0971 2.6144
C 0.6598 -0.2169 1.5371
C 0.1758 -0.7061 0.2012
H -2.2456 0.8774 -3.2053
H -2.5621 1.8842 -0.3297
H 1.8137 -2.0568 -0.1391
C 1.3228 -1.2319 -0.6579
C 1.6716 0.6326 3.9999
H 1.6282 -1.9618 -2.6715
H -1.1377 1.9679 -2.3870
C -0.0005 -0.5334 -2.6547
SMILES: CC[C@H]1CCC[C@@H](c2ccccc2)O1

25
C10H12O3
H -1.5454 2.4763 0.7397
O -2.8111 0.5345 1.6278
O -3.9890 0.6771 -0.2733
C 0.1261 -0.2935 -2.4503
H 2.1873 -2.7153 1.4707
H 0.4145 1.1242 1.1254
C 0.3331 0.7372 0.1173
C 2.5691 -0.3551 0.4648
O 2.2563 -0.6725 1.8037
H 0.6132 -1.8892 1.4223
C -1.9053 1.8790 -0.0950
H 0.0434 -0.6991 -3.4487
C -0.8835 0.5134 -1.9456
H -1.7568 0.7348 -2.5448
C 1.2395 -0.5895 -1.6681
H 3.2033 0.5297 0.5162
C -3.0264 0.9891 0.3761
C -0.7847 1.0337 -0.6539
H 1.4545 -2.1087 2.9728
C 1.5892 -1.9124 1.9133
H 2.0214 -1.2280 -2.0594
C 1.3535 -0.0711 -0.3835
H -2.3099 2.5321 -0.8640
H 3.1511 -1.1644 0.0080
H -3.5433 -0.0623 1.8285
SMILES: COCc1cccc(CC(=O)O)c1